## Geometry, calculated (gas phase, Å, at the energy minimum)

### CC(C)OC(=O)Cc1cccs1, C9H12O2S

24
CC(C)OC(=O)Cc1cccs1 C9H12O2S
C 1.485 2.743 -1.228
C 0.622 1.552 -1.571
C -0.856 1.819 -1.389
O 1.029 0.498 -0.662
C 0.734 -0.755 -1.033
O 0.244 -1.061 -2.089
C 1.076 -1.731 0.072
C 0.044 -1.692 1.160
C -0.994 -2.563 1.344
C -1.810 -2.226 2.459
C -1.372 -1.103 3.100
S 0.022 -0.450 2.350
H 1.242 3.576 -1.887
H 2.540 2.503 -1.346
H 1.310 3.053 -0.199
H 0.820 1.204 -2.583
H -1.058 2.118 -0.360
H -1.440 0.932 -1.624
H -1.170 2.624 -2.053
H 1.099 -2.726 -0.363
H 2.063 -1.488 0.465
H -1.163 -3.413 0.700
H -2.676 -2.789 2.770
H -1.794 -0.625 3.967

Rotational constants (GHz): 1.441, 0.509, 0.449

### CC(C)OC(=O)Cc1ccncc1, C10H13NO2

26
CC(C)OC(=O)Cc1ccncc1 C10H13NO2
C -2.337 2.633 0.135
C -1.108 2.026 0.770
C 0.182 2.504 0.141
O -1.227 0.593 0.574
C -0.516 -0.179 1.406
O 0.127 0.229 2.340
C -0.580 -1.628 0.982
C 0.478 -1.871 -0.065
C 0.166 -1.927 -1.419
C 1.190 -2.114 -2.340
N 2.476 -2.240 -2.007
C 2.766 -2.179 -0.704
C 1.817 -1.999 0.293
H -3.243 2.241 0.591
H -2.321 3.714 0.265
H -2.359 2.414 -0.931
H -1.093 2.208 1.844
H 0.181 2.283 -0.926
H 0.281 3.581 0.272
H 1.039 2.021 0.604
H -1.566 -1.850 0.581
H -0.391 -2.238 1.861
H -0.857 -1.825 -1.755
H 0.966 -2.165 -3.398
H 3.812 -2.281 -0.446
H 2.116 -1.951 1.331

Rotational constants (GHz): 1.448, 0.459, 0.427

### C[C@@H](CB(O)O)OC(=O)CC(F)F, C6H11BF2O4

24
C[C@@H](CB(O)O)OC(=O)CC(F)F C6H11BF2O4
C 0.180 -1.997 -1.728
C 0.128 -0.561 -1.253
C -0.973 0.245 -1.915
B -1.101 1.770 -1.516
O -1.542 2.627 -2.480
O -0.822 2.287 -0.289
O -0.161 -0.546 0.180
C 0.860 -0.827 0.997
O 1.988 -1.056 0.643
C 0.439 -0.767 2.445
C 0.970 0.503 3.060
F 0.414 1.576 2.423
F 0.600 0.575 4.359
H 0.392 -2.014 -2.796
H 0.960 -2.553 -1.214
H -0.782 -2.479 -1.560
H 1.101 -0.088 -1.383
H -1.929 -0.249 -1.710
H -0.834 0.183 -2.996
H -1.625 3.521 -2.141
H -0.551 1.634 0.360
H 0.877 -1.613 2.970
H -0.643 -0.778 2.548
H 2.052 0.602 2.996

Rotational constants (GHz): 1.054, 0.483, 0.353

### C[C@@H](CB(O)O)OC(=O)CCC#N, C7H12BNO4

25
C[C@@H](CB(O)O)OC(=O)CCC#N C7H12BNO4
C 0.641 0.739 -2.645
C 0.477 -0.274 -1.537
C 1.672 -0.409 -0.599
B 2.102 0.921 0.150
O 2.715 1.897 -0.587
O 1.934 1.163 1.475
O -0.672 0.170 -0.752
C -1.361 -0.783 -0.128
O -1.163 -1.969 -0.226
C -2.428 -0.206 0.775
C -2.351 -0.894 2.142
C -1.011 -0.713 2.701
N 0.079 -0.538 3.043
H 0.820 1.733 -2.244
H -0.249 0.758 -3.272
H 1.496 0.466 -3.262
H 0.221 -1.249 -1.946
H 1.456 -1.210 0.110
H 2.517 -0.748 -1.205
H 2.943 2.647 -0.033
H 1.479 0.480 1.981
H -2.299 0.869 0.867
H -3.403 -0.407 0.332
H -2.530 -1.961 2.031
H -3.086 -0.483 2.830

Rotational constants (GHz): 1.086, 0.609, 0.447